**Computed weakest bonds of unstable molecules (isolated molecules, 298.15 K, from a machine-learned potential, ±0.5 kcal/mol)**

molecule,weakest bond,bond dissociation enthalpy (kcal/mol)
CSCC(=O)CN[N+](=O)[O-],N-N,50.6